Geometry and vibrations, computed (isolated molecules, Å, at the energy minimum):

OCC[C@@H]1[C@H](CSc2n[nH]cc2Cl)CC[C@@H]1/C=N/O, C12H18ClN3O2S:

Vibrational wavenumbers, cm⁻¹: 8, 25, 34, 46, 52, 71, 106, 127, 133, 158, 188, 198, 201, 221, 240, 253, 270, 306, 334, 360, 370, 381, 397, 437, 483, 491, 503, 526, 533, 585, 636, 654, 688, 709, 759, 807, 811, 817, 849, 881, 910, 936, 943, 961, 972, 994, 1023, 1043, 1046, 1050, 1061, 1074, 1096, 1105, 1127, 1165, 1169, 1185, 1200, 1229, 1243, 1247, 1280, 1284, 1287, 1288, 1308, 1315, 1329, 1337, 1350, 1358, 1360, 1383, 1395, 1397, 1404, 1436, 1448, 1472, 1494, 1498, 1498, 1513, 1522, 1561, 1699, 2996, 3009, 3020, 3045, 3049, 3056, 3064, 3075, 3080, 3094, 3102, 3104, 3112, 3116, 3279, 3681, 3839, 3843
Zero-point energy: 790.8 kJ/mol
Entropy at 298.15 K (vibrations below 60 cm^-1 counted as 60): 607.3 J/(mol K)
Rotational constants (GHz): 0.459, 0.193, 0.170

37
OCC[C@@H]1[C@H](CSc2n[nH]cc2Cl)CC[C@@H]1/C=N/O
C -1.038 0.713 -0.729
H 2.506 -0.172 1.355
C 1.565 0.298 1.662
C -1.894 -2.281 0.895
C -0.279 -1.225 -2.165
H -0.740 -0.703 -3.002
C 0.428 -0.702 1.540
H -0.943 1.176 0.251
H -0.286 -3.368 0.141
H 0.989 0.277 -1.231
H -0.501 -0.217 1.844
C -0.743 -2.397 -0.047
H 1.290 -1.751 -0.092
N 2.347 3.604 -1.662
C 0.327 -1.281 0.136
C 1.917 4.066 -0.467
Cl -0.437 3.885 0.962
H 3.246 3.743 -2.083
C 0.626 3.613 -0.345
H 1.812 0.121 3.582
H -2.569 -1.428 0.843
C 0.364 2.872 -1.521
H -2.239 -1.931 -1.560
C -1.202 -2.270 -1.524
H -2.022 0.243 -0.775
H 0.591 -1.521 2.249
N 1.434 2.871 -2.318
C 0.080 -0.286 -1.013
O 1.678 0.844 2.966
H 1.398 1.152 1.006
H 0.630 -1.704 -2.534
N -2.091 -3.190 1.765
O -3.220 -2.890 2.546
H -3.268 -3.644 3.138
S -1.113 2.049 -1.961
H 2.528 4.661 0.186
H -1.171 -3.228 -2.039

OCC[C@@H]1[C@@H]2CCC[C@@H]2CC[C@@H]1/C=N/O, C12H21NO2:

Vibrational wavenumbers, cm⁻¹: 39, 53, 68, 85, 114, 154, 170, 194, 205, 242, 255, 286, 297, 307, 343, 388, 402, 434, 467, 514, 549, 572, 628, 654, 700, 797, 804, 830, 837, 880, 907, 911, 930, 945, 962, 972, 985, 997, 1027, 1040, 1051, 1067, 1093, 1096, 1107, 1115, 1132, 1161, 1186, 1193, 1223, 1227, 1241, 1260, 1270, 1279, 1293, 1296, 1302, 1321, 1325, 1329, 1333, 1349, 1357, 1361, 1380, 1383, 1404, 1408, 1410, 1453, 1456, 1479, 1492, 1494, 1498, 1505, 1524, 1541, 1693, 3003, 3016, 3024, 3026, 3029, 3031, 3034, 3045, 3057, 3060, 3067, 3070, 3071, 3077, 3080, 3086, 3098, 3115, 3125, 3846, 3864
Zero-point energy: 848.5 kJ/mol
Entropy at 298.15 K (vibrations below 60 cm^-1 counted as 60): 511.2 J/(mol K)
Rotational constants (GHz): 0.726, 0.452, 0.370

36
OCC[C@@H]1[C@@H]2CCC[C@@H]2CC[C@@H]1/C=N/O
H 0.276 -1.013 -2.645
C 1.334 -0.680 1.527
H -1.289 -1.645 1.174
H 0.026 -1.546 3.003
H 0.020 2.890 -1.893
N -1.801 0.328 2.507
H -1.622 -1.937 -1.180
H 1.732 -1.488 3.467
H -1.568 1.389 0.783
H 1.191 0.328 1.926
H -0.011 1.405 -3.770
H 1.737 2.864 -2.216
C 1.047 -1.670 2.635
H 1.613 0.824 -3.420
C 0.127 -0.055 -2.139
H 1.038 -3.614 2.805
O 1.238 -2.983 2.113
H 0.371 1.864 0.146
C 0.891 2.237 -1.940
C 0.982 0.019 -0.867
H -1.941 -0.018 -2.733
H 2.084 1.763 -0.154
C -1.802 -0.934 -0.784
H 0.650 -1.908 -0.061
C 1.109 1.530 -0.581
C 0.489 -0.878 0.271
H 2.388 -0.767 1.248
C 0.664 1.111 -2.965
H -2.445 1.371 3.915
C -1.481 0.424 1.278
H -2.874 -0.853 -0.595
O -2.208 1.580 3.009
C -1.032 -0.797 0.536
H -1.556 1.105 -1.451
H 1.982 -0.341 -1.134
C -1.357 0.094 -1.817

OCC[C@@H]1[C@@H]2CCC[C@@H]2CC[C@H]1/C=N\O, C12H21NO2:

Vibrational wavenumbers, cm⁻¹: 21, 45, 59, 93, 116, 146, 176, 187, 202, 236, 259, 283, 311, 343, 353, 405, 409, 435, 512, 534, 582, 602, 637, 671, 699, 791, 798, 836, 847, 876, 896, 910, 912, 925, 940, 945, 988, 1018, 1023, 1044, 1061, 1066, 1081, 1087, 1108, 1118, 1134, 1149, 1177, 1191, 1227, 1232, 1235, 1254, 1275, 1281, 1297, 1303, 1321, 1328, 1330, 1334, 1346, 1357, 1360, 1376, 1379, 1385, 1396, 1403, 1412, 1413, 1423, 1483, 1490, 1494, 1495, 1504, 1521, 1523, 1709, 3004, 3010, 3014, 3020, 3024, 3027, 3034, 3047, 3047, 3057, 3064, 3066, 3072, 3083, 3085, 3091, 3104, 3113, 3147, 3840, 3846
Zero-point energy: 848.9 kJ/mol
Entropy at 298.15 K (vibrations below 60 cm^-1 counted as 60): 509.8 J/(mol K)
Rotational constants (GHz): 0.656, 0.493, 0.337

36
OCC[C@@H]1[C@@H]2CCC[C@@H]2CC[C@H]1/C=N\O
C 0.431 -2.153 2.180
H 2.053 -1.010 1.266
C 0.660 0.368 2.136
C -1.068 -2.195 1.824
C 0.972 -0.943 1.421
H 1.256 2.636 -1.564
H -1.705 -2.006 -0.275
H -0.966 1.536 0.233
C 0.400 2.679 -0.897
C 0.926 1.568 1.241
H 1.254 0.435 3.050
H -1.425 -3.219 1.732
H -0.421 -2.033 -2.378
H -1.562 0.092 -1.768
C -0.234 -1.112 -2.929
N -0.198 3.805 -0.924
H 0.655 -1.892 -0.454
C 0.370 0.193 -0.811
H -0.390 0.380 2.445
H -0.902 -1.108 -3.794
C 0.089 1.491 -0.043
H 1.987 1.599 0.971
H -1.813 -0.519 0.641
O -1.287 3.829 -0.030
H -1.664 -1.725 2.606
C -0.508 0.103 -2.060
C -1.208 -1.416 0.495
H 0.607 -2.089 3.254
H 1.416 0.230 -1.138
H 0.699 2.499 1.761
H 1.304 -0.446 -3.917
C 0.228 -1.041 0.084
O 1.123 -1.195 -3.347
H 0.926 -3.057 1.820
H -0.371 1.004 -2.666
H -1.636 4.712 -0.169

OCC[C@@H]1[C@H]2CCC[C@@H]2CC[C@H]1/C=N/O, C12H21NO2:

Vibrational wavenumbers, cm⁻¹: 44, 61, 84, 88, 116, 133, 178, 188, 210, 249, 288, 300, 329, 346, 362, 394, 425, 471, 480, 495, 534, 590, 596, 631, 739, 770, 780, 840, 869, 877, 908, 919, 925, 948, 967, 973, 1006, 1024, 1030, 1037, 1058, 1071, 1100, 1115, 1129, 1136, 1150, 1156, 1167, 1188, 1219, 1226, 1249, 1257, 1281, 1284, 1290, 1296, 1310, 1326, 1331, 1336, 1347, 1349, 1365, 1372, 1394, 1401, 1406, 1411, 1415, 1441, 1448, 1477, 1490, 1494, 1498, 1501, 1519, 1521, 1700, 2955, 2982, 3001, 3005, 3016, 3021, 3023, 3028, 3034, 3039, 3064, 3067, 3074, 3076, 3089, 3091, 3101, 3107, 3116, 3722, 3838
Zero-point energy: 848.6 kJ/mol
Entropy at 298.15 K (vibrations below 60 cm^-1 counted as 60): 505.7 J/(mol K)
Rotational constants (GHz): 0.971, 0.398, 0.309

36
OCC[C@@H]1[C@H]2CCC[C@@H]2CC[C@H]1/C=N/O
C -0.116 0.373 2.144
H -2.149 0.675 0.427
H 1.740 0.446 1.065
C 1.350 -0.777 -1.334
C -1.132 0.938 -2.003
C 1.385 -1.496 1.790
H 0.044 2.449 1.565
H -1.767 2.960 -2.572
O 1.409 -3.619 2.380
C 0.887 -0.238 1.141
H -0.477 -1.171 -0.251
H -0.913 -0.359 2.304
H 2.652 -2.289 -2.098
C -0.349 0.919 -0.688
O 1.091 -3.202 -1.214
H 0.952 -4.414 2.098
H -1.454 2.043 2.395
H -3.090 1.900 -2.141
C -0.729 1.681 1.663
C -1.371 1.443 0.314
N 0.832 -2.621 1.577
H -1.281 3.483 -0.333
H 0.448 1.676 -0.750
C 0.303 -0.402 -0.277
H 2.672 -2.187 -0.345
C 2.021 -2.137 -1.222
C -1.968 2.638 -0.417
H -0.493 0.990 -2.882
H 0.383 0.507 3.107
C -2.066 2.169 -1.887
H 0.664 -3.176 -0.349
H -1.717 0.018 -2.082
H 2.176 -1.428 2.536
H -2.927 2.955 -0.010
H 2.128 -0.005 -1.342
H 0.860 -0.741 -2.308

OCC[C@@H]1[C@@H](Sc2cnn[nH]2)CC[C@@H]1Cl, C9H14ClN3OS:

Vibrational wavenumbers, cm⁻¹: 36, 60, 71, 87, 99, 115, 142, 172, 207, 214, 249, 279, 304, 334, 373, 406, 478, 495, 518, 537, 627, 680, 704, 717, 754, 803, 839, 853, 864, 916, 926, 972, 984, 989, 1018, 1041, 1059, 1067, 1092, 1110, 1124, 1141, 1155, 1176, 1196, 1215, 1225, 1241, 1264, 1266, 1275, 1294, 1305, 1313, 1329, 1344, 1359, 1359, 1376, 1420, 1448, 1455, 1483, 1485, 1504, 1529, 1570, 3020, 3035, 3046, 3054, 3059, 3075, 3075, 3100, 3119, 3120, 3135, 3277, 3480, 3853
Zero-point energy: 619.0 kJ/mol
Entropy at 298.15 K (vibrations below 60 cm^-1 counted as 60): 512.0 J/(mol K)
Rotational constants (GHz): 0.716, 0.354, 0.293

29
OCC[C@@H]1[C@@H](Sc2cnn[nH]2)CC[C@@H]1Cl
N -1.907 -1.540 -0.476
H -1.061 -2.100 -0.430
Cl 2.814 2.011 0.616
C -0.413 2.286 -0.089
H 0.706 -3.572 0.651
H 2.802 -0.342 -0.641
C 1.338 1.122 1.146
C 0.834 0.189 0.048
C 1.926 -2.084 0.241
H 0.499 3.028 1.787
N -2.979 -1.886 0.235
C 0.203 1.165 -0.949
S -0.914 0.390 -2.156
H 1.489 -1.063 -1.562
H -3.940 0.863 -1.050
C 0.181 2.098 1.323
O 0.678 -2.777 0.117
C -2.091 -0.355 -1.112
N -3.885 -0.956 0.062
H 0.019 -0.363 0.527
H -0.169 3.260 -0.507
H -1.498 2.200 -0.064
H 2.733 -2.704 -0.152
H 0.988 1.568 -1.592
C 1.817 -0.802 -0.554
H -0.552 1.627 1.980
H 2.131 -1.875 1.295
H 1.623 0.611 2.061
C -3.374 -0.002 -0.756

OCC[C@@H]1[C@H](Cl)CC[C@@H]1Sc1cnn[nH]1, C9H14ClN3OS:

Vibrational wavenumbers, cm⁻¹: 42, 68, 83, 93, 108, 114, 155, 167, 204, 221, 261, 280, 293, 299, 326, 368, 447, 496, 513, 576, 610, 678, 705, 762, 807, 826, 830, 861, 869, 912, 924, 967, 985, 998, 1011, 1038, 1042, 1061, 1088, 1108, 1114, 1140, 1148, 1171, 1204, 1220, 1240, 1252, 1269, 1276, 1277, 1288, 1311, 1311, 1329, 1347, 1356, 1364, 1367, 1426, 1450, 1460, 1482, 1496, 1516, 1532, 1579, 3038, 3048, 3052, 3060, 3078, 3080, 3090, 3098, 3099, 3116, 3135, 3279, 3434, 3858
Zero-point energy: 619.5 kJ/mol
Entropy at 298.15 K (vibrations below 60 cm^-1 counted as 60): 510.5 J/(mol K)
Rotational constants (GHz): 0.766, 0.317, 0.265

29
OCC[C@@H]1[C@H](Cl)CC[C@@H]1Sc1cnn[nH]1
H -0.650 2.356 -0.383
C 1.477 2.209 -0.215
C 1.185 -0.483 0.153
C -2.578 0.241 0.442
H -0.129 -3.189 1.210
S 1.668 1.019 1.042
C 2.389 2.933 -0.949
H -0.539 -0.005 -1.091
N 1.717 3.766 -1.783
H 2.536 -1.991 0.964
O -2.290 1.567 -0.021
H 1.241 -1.519 2.053
N 0.281 2.665 -0.656
Cl -1.843 -2.871 -0.933
H -3.284 0.291 1.273
H -1.511 -1.304 1.433
H 0.267 -2.198 -1.613
H 1.092 -3.675 0.049
H -0.826 0.302 1.632
C -0.297 -0.642 -0.240
C -1.278 -0.377 0.907
C -0.246 -2.115 -0.658
C 1.483 -1.724 1.009
N 0.432 3.589 -1.606
H -3.021 -0.347 -0.362
H 3.462 2.899 -0.915
C 0.551 -2.819 0.445
H 1.786 -0.512 -0.757
H -3.076 1.934 -0.429